Tautomers (calculated, gas phase, 298.15 K, ±3 kJ/mol)

tautomer A: tautomer B, ΔH (A to B) (kJ/mol), ΔG (A to B) (kJ/mol), B at equilibrium (%)
CC(=O)NCOC(=O)c1cccc(C(=O)O)c1: CC(O)=NCOC(=O)c1cccc(C(=O)O)c1, 53.7, 58.6, <1
CC(=O)NCOC(=O)c1cccc(C(=O)O)c1: C=C(O)NCOC(=O)c1cccc(C(=O)O)c1, 97.4, 101.0, <1
CC(=O)NCOC(=O)c1cccc(C(N)=O)c1: C=C(O)NCOC(=O)c1cccc(C(N)=O)c1, 100.4, 104.1, <1
CC(=O)NCOC(=O)c1cccc(C(N)=O)c1: CC(O)=NCOC(=O)c1cccc(C(=N)O)c1, 112.8, 119.1, <1
CC(=O)NCOC(=O)c1cccc(C(N)=O)c1: CC(O)=NCOC(=O)c1cccc(C(N)=O)c1, 59.7, 62.3, <1
CC(=O)NCOC(=O)c1cccc(C(N)=O)c1: C=C(O)NCOC(=O)c1cccc(C(=N)O)c1, 147.3, 152.6, <1